Enthalpies of isomers (computed, gas phase, 298.15 K)

C11H13NO2 (±1 kJ/mol):

isomer: enthalpy above the lowest of these (kJ/mol)
COC(=O)c1cccc(/C=C\CN)c1: 9.1
COC(=O)c1cccc(/C=C/CN)c1: 0.0

C10H16O2Si (±2 kJ/mol):

CC#C[C@@H](O)/C=C/C(=O)[Si](C)(C)C: 248.7
C#CCC(=O)/C=C/[C@@H](O)[Si](C)(C)C: 231.0
COC([SiH3])(Cc1ccccc1)OC: 209.2
C#C[C@@H](C=C)OC(=O)C[Si](C)(C)C: 182.6
CC#CCC(=O)C(=O)C[Si](C)(C)C: 143.9
C[Si](C)(C)CO/C=C/c1ccco1: 139.6
CO[C@@](O)(C[SiH3])c1ccc(C)cc1: 115.5
CC#C[C@@H]1C(=O)OC[C@H]1[Si](C)(C)C: 114.1
C#CC[C@@H]1COC(=O)[C@H]1[Si](C)(C)C: 107.8
O[C@@H](C[SiH3])[C@@H](O)Cc1ccccc1: 103.9
CC#C[C@@H]1COC(=O)[C@H]1[Si](C)(C)C: 95.9
C[Si](C)(C)[C@H]1C=C[C@@H](C(=O)O)C=C1: 0.0

C15H19N5O3 (±4 kJ/mol):

CO[C@@H]1CC[C@]23CCN[C@@]2(C#Cn2cnnc2)[C@@H]([N+](=O)[O-])C[C@H]13: 658.0
C=C[C@@H](C)c1cc(C(=O)CN)c(NCc2nnon2)cc1CO: 437.8
C[C@@]12CCC[C@]1(Cn1ccnc1)N[C@H](C(=O)O)Nc1ncoc12: 128.8
CC(=O)[C@@H]1CC[C@H](NC(=O)Nc2nc3nc[nH]c3cc2CO)C1: 0.0